Calculated positions (Å) and forces (eV/Å, ±0.009), a distorted molecule. Atoms in the order of the SMILES, hydrogens last

## CP(C)N[C@H](C(=O)O)C(F)F

Energy above the relaxed shape: 1.44 eV

atom x y z Fx Fy Fz
C1 1.94 0.29 1.39 1.80 -0.84 -0.73
P2 1.45 0.32 -0.36 1.03 0.85 0.15
C3 1.60 2.16 -0.58 -1.03 0.08 -1.99
N4 -0.23 0.19 -0.27 -1.12 1.84 1.69
C5 -0.82 -1.06 -0.51 -2.53 -1.07 -0.35
C6 -2.13 -0.95 -1.34 0.40 3.41 -1.67
O7 -2.95 -1.77 -1.61 0.19 -0.36 0.48
O8 -2.22 0.35 -1.93 -4.33 -4.64 -0.60
C9 -1.25 -1.77 0.74 -1.91 -5.59 -2.64
F10 -1.92 -1.05 1.53 -2.55 3.62 2.52
F11 -0.23 -2.20 1.43 3.03 -0.89 1.26
H12 3.05 0.47 1.43 -0.94 0.13 -0.01
H13 1.84 -0.75 1.72 -0.42 0.50 0.44
H14 1.42 1.06 1.94 -0.27 -0.06 0.57
H15 2.65 2.45 -0.61 -0.07 0.00 0.26
H16 1.02 2.74 0.16 0.35 -0.23 -0.16
H17 1.18 2.40 -1.63 0.58 -0.27 1.59
H18 -0.75 0.71 0.52 1.14 -0.91 -1.53
H19 -0.23 -1.72 -1.10 0.83 -0.34 -0.20
H20 -1.50 0.81 -1.71 4.05 2.40 1.42
H21 -1.95 -2.77 0.58 1.79 2.36 -0.50